## Isomers of C11H14O (calculated, gas phase, 298.15 K, from a machine-learned potential, ±0.5 kcal/mol)

| isomer | relative enthalpy (kcal/mol) |
| --- | --- |
| C#C/C=C/CO[C@H](C=C)C(=C)C | 94.9 |
| C#CC/C=C/[C@H]1C[C@H]1CC(C)=O | 77.9 |
| CC#C[C@@H]1C=C[C@H](COC)C=C1 | 77.2 |
| C=C[C@H]1CC[C@@H](c2ccco2)C1 | 32.6 |
| C=CC[C@H](OC)c1ccccc1 | 30.1 |
| C=C(OCC)c1ccccc1C | 20.4 |
| CCc1cccc(/C=C/CO)c1 | 18.0 |
| CC/C(O)=C/c1ccc(C)cc1 | 9.0 |
| CC(C)[C@H](C=O)c1ccccc1 | 8.2 |
| CC(C)(C=O)Cc1ccccc1 | 6.8 |
| CCc1cccc(C(C)=O)c1C | 1.8 |
| CCCc1cccc(C(C)=O)c1 | 0.0 |